**Geometry and vibrations (calculated, gas phase, Å, at the energy minimum)**

CC(C)[C@]12CCC[C@H](NO)[C@H]1C[C@@H](N)N[C@@H]2F, C12H24FN3O:

Vibrational wavenumbers, cm⁻¹: 56, 90, 105, 118, 140, 143, 184, 201, 212, 228, 233, 248, 295, 296, 307, 309, 325, 348, 370, 379, 407, 432, 460, 471, 488, 526, 532, 624, 635, 666, 703, 756, 790, 818, 845, 855, 871, 880, 891, 910, 933, 946, 958, 973, 988, 998, 1012, 1034, 1042, 1090, 1106, 1113, 1116, 1134, 1150, 1166, 1177, 1188, 1205, 1217, 1225, 1236, 1259, 1276, 1300, 1306, 1318, 1324, 1349, 1353, 1360, 1362, 1376, 1380, 1381, 1399, 1403, 1409, 1413, 1421, 1426, 1436, 1492, 1499, 1500, 1502, 1507, 1512, 1516, 1525, 1528, 1533, 1664, 3030, 3032, 3036, 3037, 3040, 3041, 3046, 3055, 3069, 3074, 3080, 3083, 3092, 3100, 3106, 3118, 3119, 3124, 3144, 3469, 3507, 3548, 3593, 3846
Zero-point energy: 10.078 eV
Entropy at 298.15 K (vibrations below 60 cm^-1 counted as 60): 533.5 J/(mol K)
Rotational constants (GHz): 0.594, 0.474, 0.340

41
C12H24FN3O
H 0.458 0.287 2.141
C -0.553 -1.601 0.990
H 3.081 -1.470 0.419
C 1.376 -2.293 -0.334
H -0.142 0.561 -1.555
O 2.038 1.272 -2.589
H 3.278 -3.003 -0.069
C 0.333 -0.008 -0.756
H -0.931 -1.622 2.012
N 2.623 0.890 -1.326
H -3.362 1.434 -1.191
H -2.599 2.109 0.237
H 0.677 2.685 -0.815
H -0.768 2.797 0.970
H -0.210 -1.845 -1.698
H 1.358 -1.254 -2.204
H 0.530 2.623 2.115
N 0.793 -2.041 0.990
C -0.697 -0.178 0.404
H -3.160 -1.407 1.196
C 0.092 2.180 1.219
H -2.234 -0.651 -0.984
H 0.914 -2.838 1.599
C 1.113 2.216 0.068
H 1.188 -3.322 -0.649
N 2.828 -2.130 -0.305
H 2.951 -0.057 -1.497
H 2.540 2.057 -2.816
C 0.702 -1.366 -1.344
H -3.202 0.271 1.760
H -1.656 1.857 -1.234
H 2.036 0.344 0.534
C -3.231 -0.371 0.878
C 1.557 0.818 -0.328
H -4.210 -0.234 0.418
F -1.364 -2.531 0.285
H -1.201 0.807 2.268
C -2.442 1.438 -0.607
C -0.353 0.760 1.582
C -2.142 0.018 -0.125
H 1.991 2.802 0.340

CC(C)[C@]12CCC[C@@H](NO)[C@H]1C[C@H](N)N[C@@H]2F, C12H24FN3O:

Vibrational wavenumbers, cm⁻¹: 62, 85, 110, 117, 158, 177, 186, 204, 223, 232, 238, 256, 260, 278, 320, 329, 332, 353, 377, 413, 419, 430, 446, 457, 503, 532, 548, 563, 594, 639, 697, 708, 773, 831, 850, 860, 871, 899, 902, 909, 934, 944, 947, 974, 977, 1000, 1017, 1028, 1036, 1051, 1081, 1119, 1119, 1143, 1149, 1169, 1181, 1197, 1206, 1213, 1226, 1245, 1265, 1289, 1290, 1318, 1323, 1339, 1347, 1358, 1359, 1364, 1374, 1386, 1392, 1397, 1404, 1407, 1422, 1425, 1432, 1450, 1482, 1494, 1501, 1502, 1505, 1510, 1515, 1522, 1524, 1531, 1674, 3028, 3036, 3038, 3043, 3048, 3052, 3057, 3060, 3071, 3078, 3081, 3090, 3092, 3096, 3108, 3110, 3112, 3120, 3144, 3469, 3509, 3558, 3592, 3840
Zero-point energy: 10.082 eV
Entropy at 298.15 K (vibrations below 60 cm^-1 counted as 60): 530.2 J/(mol K)
Rotational constants (GHz): 0.545, 0.468, 0.378

41
C12H24FN3O
H 0.219 -2.771 1.081
F 0.994 -0.968 2.249
C -0.438 0.045 0.602
H 2.302 1.072 -1.299
H -0.114 -2.565 -0.639
H -2.828 0.497 -0.976
H -2.117 1.261 1.240
C 2.265 1.293 0.807
C 1.542 1.193 -0.527
H -1.279 -3.386 0.387
H 1.149 -0.899 -0.513
H -0.524 2.091 -2.166
C -0.203 -0.024 -1.914
H -1.337 -1.674 2.807
H 2.884 -0.643 0.976
N 3.301 0.276 0.905
H 1.652 1.496 2.772
H -2.576 -0.522 2.294
C -1.294 -1.260 0.672
H 1.254 0.721 -3.100
H -0.357 0.423 2.737
C -2.029 -1.419 2.006
H 1.432 -1.701 -3.719
H -1.666 1.077 -3.024
H -0.813 -0.929 -1.936
C -1.122 1.179 -2.085
H -2.652 2.233 -0.992
C -2.092 1.300 -0.913
C 0.562 0.017 -0.578
H 2.774 2.256 0.855
C -1.378 1.260 0.437
H -0.793 2.171 0.563
N 0.648 -0.094 -3.100
C 0.331 0.256 1.910
N 1.248 1.324 1.862
O 1.569 -1.188 -2.921
H -2.065 -1.149 -0.092
H 3.839 0.408 1.751
H 1.026 2.137 -0.700
H -2.753 -2.230 1.926
C -0.562 -2.565 0.353

Cc1nc2cnccc2[nH]1, C7H7N3:

Vibrational wavenumbers, cm⁻¹: 84, 134, 249, 262, 317, 428, 454, 473, 507, 618, 632, 677, 701, 788, 815, 858, 910, 939, 976, 983, 1025, 1055, 1068, 1199, 1222, 1240, 1305, 1314, 1365, 1418, 1430, 1469, 1494, 1501, 1503, 1597, 1628, 1671, 3049, 3114, 3168, 3180, 3184, 3208, 3675
Zero-point energy: 3.651 eV
Entropy at 298.15 K (vibrations below 60 cm^-1 counted as 60): 363.8 J/(mol K)
Rotational constants (GHz): 4.007, 1.029, 0.823

17
C7H7N3
C -1.381 1.534 -0.524
N -3.004 -0.178 0.050
H 1.572 1.449 -0.481
N 0.996 0.669 -0.223
C 2.894 -0.871 0.306
N 0.473 -1.391 0.471
H -3.510 1.710 -0.591
C -2.675 1.060 -0.368
H 3.380 -0.210 1.022
H 3.008 -1.897 0.639
C -0.687 -0.669 0.223
H 3.391 -0.754 -0.657
H -2.308 -2.021 0.674
H -1.190 2.540 -0.864
C -0.377 0.625 -0.213
C 1.445 -0.565 0.196
C -2.026 -1.031 0.341

C=C(C)/C=C\Cc1ccccc1, C12H14:

Vibrational wavenumbers, cm⁻¹: 20, 32, 65, 144, 189, 253, 286, 302, 328, 385, 412, 449, 478, 504, 604, 628, 653, 704, 712, 746, 785, 806, 847, 862, 910, 919, 945, 985, 990, 1005, 1006, 1018, 1028, 1051, 1069, 1072, 1102, 1172, 1200, 1215, 1217, 1288, 1298, 1339, 1350, 1369, 1406, 1435, 1463, 1486, 1492, 1497, 1517, 1532, 1631, 1648, 1652, 1694, 3037, 3052, 3104, 3121, 3127, 3136, 3146, 3156, 3169, 3176, 3186, 3194, 3206, 3237
Zero-point energy: 6.090 eV
Entropy at 298.15 K (vibrations below 60 cm^-1 counted as 60): 438.1 J/(mol K)
Rotational constants (GHz): 2.132, 0.472, 0.438

26
C12H14
H -2.788 -1.564 0.674
H -2.454 -3.779 0.394
H 0.981 3.160 1.049
H 1.780 3.148 -3.158
H 1.913 4.262 -0.949
C 0.765 1.419 -2.384
C 0.315 1.415 -0.005
C -0.206 0.728 1.241
H -0.250 -0.161 -1.346
H 1.116 -3.293 0.823
H 0.872 -1.995 1.990
H -2.368 0.660 0.967
H 0.697 0.928 -3.344
H -0.775 -4.550 0.474
C 0.238 0.801 -1.255
H -0.362 1.489 2.008
C -1.748 -1.300 0.834
H 1.075 -1.613 0.283
C 1.448 3.290 -1.040
C -1.503 0.008 1.019
H 0.560 0.059 1.623
C 1.373 2.666 -2.280
C -1.388 -3.662 0.536
C 0.636 -2.328 0.979
C -0.848 -2.457 0.781
C 0.922 2.668 0.087

CC[C@]1(OC)[C@H](F)CC[C@H]2[C@H](Cc3cccnc3[C@@H]2OC)[C@H]1CO, C19H28FNO3:

Vibrational wavenumbers, cm⁻¹: 34, 49, 61, 76, 96, 107, 116, 149, 169, 174, 178, 192, 199, 213, 216, 231, 244, 255, 281, 292, 322, 330, 334, 338, 359, 369, 391, 402, 421, 455, 467, 488, 511, 518, 548, 556, 576, 595, 616, 648, 688, 728, 740, 746, 796, 801, 817, 862, 866, 885, 903, 934, 944, 957, 969, 981, 993, 1002, 1005, 1025, 1035, 1051, 1068, 1072, 1081, 1099, 1116, 1126, 1127, 1137, 1144, 1155, 1166, 1179, 1184, 1185, 1189, 1202, 1214, 1219, 1233, 1240, 1243, 1257, 1260, 1276, 1283, 1290, 1315, 1320, 1323, 1339, 1350, 1358, 1375, 1378, 1383, 1386, 1400, 1400, 1410, 1417, 1420, 1429, 1470, 1472, 1474, 1487, 1490, 1494, 1498, 1501, 1502, 1503, 1508, 1510, 1518, 1526, 1529, 1549, 1621, 1636, 2977, 2996, 3018, 3024, 3031, 3032, 3037, 3042, 3046, 3048, 3055, 3057, 3064, 3089, 3096, 3098, 3102, 3104, 3110, 3110, 3126, 3140, 3143, 3146, 3169, 3174, 3208, 3735
Zero-point energy: 12.357 eV
Entropy at 298.15 K (vibrations below 60 cm^-1 counted as 60): 641.9 J/(mol K)
Rotational constants (GHz): 0.394, 0.186, 0.148

52
C19H28FNO3
H -1.734 1.204 5.079
H -1.192 1.640 -2.126
H 2.071 0.958 -0.638
C -0.227 0.457 2.257
H -2.490 -0.745 2.253
C 0.414 -1.083 0.328
C -2.098 -1.100 -1.152
H -0.797 0.140 -4.759
H -0.766 1.869 -4.469
C 2.791 2.332 3.088
C 0.157 -0.011 -0.769
H 2.978 3.241 3.646
H -0.160 -1.631 2.303
H 1.959 -2.031 1.457
H 4.862 1.953 2.651
C -0.525 0.901 -4.032
H -0.295 -2.769 -4.147
H 0.203 -2.065 -0.102
H 1.145 1.400 -2.051
H 4.327 -0.095 1.319
O -0.736 0.314 3.574
O 2.200 -0.380 -2.143
O -0.203 -1.475 -2.607
H -2.126 1.848 3.470
C -0.875 -0.465 -1.837
C 1.857 -1.134 0.839
C -1.299 0.733 -2.724
H -0.581 2.276 4.244
C 2.217 0.072 1.665
C -1.318 1.486 4.115
H -2.420 0.642 0.101
H -0.782 1.261 1.754
C 3.844 1.614 2.529
N 1.517 1.968 2.972
C 3.544 0.478 1.799
C 1.426 0.555 -1.416
F -3.164 -1.160 -2.061
C -0.479 -0.885 1.568
H -1.676 -1.652 -4.077
H -2.358 0.652 -2.962
H -1.854 -2.141 -0.931
H 0.553 0.851 -3.899
H 1.572 -0.945 -2.608
H -0.297 0.860 -0.290
C -0.993 -2.261 -3.487
C -1.977 -1.095 1.356
C -2.588 -0.437 0.122
C 1.238 0.845 2.293
H 2.557 -1.233 0.011
H -2.178 -2.168 1.287
H -1.576 -3.004 -2.942
H -3.667 -0.585 0.148

CC[C@]1(OC)[C@@H](CO)[C@H]2Cc3cccnc3[C@H](OC)[C@@H]2CC[C@H]1F, C19H28FNO3:

Vibrational wavenumbers, cm⁻¹: 36, 38, 61, 72, 75, 100, 103, 115, 152, 164, 170, 178, 189, 204, 211, 222, 241, 246, 249, 255, 271, 296, 306, 337, 344, 349, 366, 377, 386, 409, 434, 447, 486, 490, 542, 559, 574, 602, 622, 636, 659, 722, 755, 774, 782, 809, 810, 837, 872, 903, 924, 938, 945, 949, 959, 965, 977, 998, 1000, 1034, 1054, 1066, 1066, 1079, 1085, 1102, 1114, 1125, 1127, 1135, 1143, 1155, 1160, 1179, 1185, 1187, 1196, 1202, 1210, 1226, 1228, 1237, 1253, 1258, 1274, 1279, 1287, 1292, 1312, 1324, 1333, 1337, 1355, 1362, 1367, 1375, 1382, 1383, 1389, 1404, 1410, 1414, 1418, 1427, 1461, 1475, 1476, 1480, 1491, 1492, 1492, 1496, 1503, 1505, 1508, 1511, 1518, 1520, 1526, 1530, 1622, 1635, 3002, 3010, 3014, 3016, 3032, 3037, 3039, 3043, 3044, 3051, 3059, 3073, 3074, 3084, 3091, 3092, 3095, 3099, 3117, 3120, 3125, 3128, 3133, 3134, 3170, 3174, 3205, 3856
Zero-point energy: 12.323 eV
Entropy at 298.15 K (vibrations below 60 cm^-1 counted as 60): 660.5 J/(mol K)
Rotational constants (GHz): 0.435, 0.165, 0.150

52
C19H28FNO3
C 0.187 -2.500 1.280
C -1.218 -0.663 -3.776
H -2.081 0.277 3.418
H 1.162 -0.166 -3.150
H 0.350 -3.544 -0.535
H 3.406 1.269 2.259
H 2.075 0.331 -0.957
H -0.205 4.551 -0.869
C 1.313 -1.675 -0.886
H -1.469 0.299 -4.223
C -0.173 4.310 -3.004
H 1.267 2.341 0.350
H 0.120 0.838 2.198
H -1.483 -2.640 3.968
H -0.814 0.210 -0.139
C -2.388 0.176 2.378
O -0.742 -0.521 -2.451
H -0.040 3.700 -5.065
H -0.203 -2.255 5.122
C 0.205 -2.503 -0.239
H -0.458 2.473 0.600
C 0.511 0.054 1.543
H -2.012 -1.110 0.693
H -2.253 -1.956 2.188
H -2.087 1.078 1.847
H 0.147 -3.326 3.757
H -0.769 -2.204 -0.623
H 1.455 -2.057 -1.899
O -0.004 -1.283 3.383
H -0.472 -3.304 1.616
C 0.494 0.184 -2.353
C 1.995 -0.025 1.896
O 2.517 1.309 1.903
C 0.215 0.486 0.094
C 0.302 2.009 -0.034
H -2.106 -1.287 -3.721
H -3.475 0.123 2.345
H 2.095 -0.476 2.880
H 2.548 -0.633 1.182
C 0.001 3.388 -4.030
C 0.144 2.512 -1.442
C 1.093 -0.155 -0.991
H -0.469 -1.150 -4.406
C 0.286 1.667 -2.545
N 0.231 2.093 -3.815
C -0.092 3.862 -1.696
H -0.358 5.350 -3.231
C -0.262 -1.211 1.976
C -1.780 -1.072 1.756
H 2.242 -1.884 -0.358
F 1.465 -2.846 1.733
C -0.414 -2.445 4.073